Distorted molecules: calculated positions (Å) and forces (eV/Å, ±0.009); atoms in the order of the SMILES, hydrogens last

CS(=O)(=O)/C=C\C=N/c1ccncc1

Energy above the relaxed shape: 7.730 eV

atom x y z Fx Fy Fz
C1 3.672 -0.479 2.233 -3.845 6.807 -4.474
S2 2.967 -1.230 0.857 4.791 -3.179 -3.226
O3 4.147 -1.569 -0.008 -2.279 1.354 1.381
O4 2.282 -2.393 1.298 -1.367 -0.189 0.657
C5 2.043 -0.152 -0.099 -6.897 -0.149 1.869
C6 0.536 -0.056 -0.054 9.696 -0.918 -0.021
C7 -0.153 -1.049 0.622 -0.962 -2.323 1.238
N8 -1.380 -1.042 0.429 -7.328 -1.008 -1.407
C9 -2.382 -0.078 -0.616 6.574 -0.017 6.996
C10 -2.604 1.103 0.112 -4.792 2.480 -2.537
C11 -3.358 2.039 -0.861 1.466 -0.900 4.521
N12 -3.382 1.783 -2.163 -5.989 10.177 5.028
C13 -2.803 0.856 -2.569 3.344 -10.646 -10.790
C14 -2.179 -0.166 -1.929 -2.141 2.498 2.627
H15 4.248 -1.074 2.664 4.895 -5.142 3.648
H16 4.103 0.487 1.960 1.062 -0.520 -0.699
H17 2.953 -0.020 2.791 -2.509 0.066 2.293
H18 2.539 0.666 -0.431 1.742 2.055 -1.367
H19 0.145 0.714 -0.650 -0.976 0.651 -0.434
H20 0.101 -2.014 1.315 0.607 3.013 -1.658
H21 -2.747 1.315 1.232 0.667 -0.821 -1.951
H22 -3.911 2.887 -0.374 0.699 -0.633 -1.127
H23 -3.074 0.520 -3.723 1.218 1.328 2.107
H24 -1.692 -0.967 -2.190 2.325 -3.984 -2.672

COP(OC)OCCO

Energy above the relaxed shape: 3.718 eV

atom x y z Fx Fy Fz
C1 -1.178 -2.251 -0.311 -4.719 0.402 -3.596
O2 -0.397 -1.148 -0.088 0.207 1.934 0.248
P3 -0.673 0.253 -1.069 0.688 -1.104 1.264
O4 0.270 -0.262 -2.270 -5.758 2.256 0.232
C5 1.503 -0.462 -2.006 9.578 -5.154 -1.966
O6 0.394 1.260 -0.294 -1.535 -2.501 -0.415
C7 -0.238 2.015 0.761 3.437 3.350 -4.553
C8 0.015 1.671 2.049 2.181 -5.269 5.419
O9 -0.732 0.392 2.393 1.688 -1.249 -3.028
H10 -0.999 -2.790 -1.275 0.844 -0.044 1.181
H11 -1.432 -2.809 0.531 0.894 -1.266 1.500
H12 -2.356 -2.007 -0.580 2.312 0.405 0.488
H13 1.908 -0.860 -3.074 -0.305 0.365 2.324
H14 1.877 -1.327 -1.231 -1.705 1.820 -1.555
H15 2.264 0.302 -1.842 -1.040 1.031 0.386
H16 -1.217 2.120 0.667 -4.451 0.579 -1.373
H17 0.334 2.904 0.509 -0.803 1.126 0.678
H18 -0.224 2.358 2.871 -0.150 0.033 -0.760
H19 1.102 1.427 2.081 -0.467 0.181 0.622
H20 -0.466 -0.367 1.616 -0.899 3.105 2.902

CC(=O)COC(=N)C[Si](C)(C)C

Energy above the relaxed shape: 0.800 eV

atom x y z Fx Fy Fz
C1 -3.440 -2.205 0.419 -0.012 -0.001 -0.030
C2 -2.082 -1.738 -0.020 -0.029 0.014 -0.018
O3 -1.917 -0.864 -0.839 0.002 -0.009 0.016
C4 -0.907 -2.458 0.623 0.004 -0.031 -0.038
O5 0.288 -1.715 0.530 0.000 -0.011 -0.003
C6 0.299 -0.587 1.283 0.010 -0.025 0.020
N7 -0.681 -0.336 2.052 -0.009 0.020 0.014
C8 1.511 0.229 1.007 -0.035 -0.093 -0.109
Si9 1.322 1.299 -0.553 0.564 0.902 0.723
C10 1.420 0.341 -2.069 -5.080 -3.175 0.744
C11 -0.235 2.309 -0.384 -0.047 -0.130 -0.100
C12 2.824 2.409 -0.616 0.006 0.233 0.393
H13 -4.201 -1.829 -0.257 0.019 -0.010 0.017
H14 -3.616 -1.819 1.424 0.002 0.003 0.017
H15 -3.482 -3.293 0.472 0.004 0.004 -0.002
H16 -1.145 -2.693 1.659 -0.004 0.000 0.018
H17 -0.732 -3.385 0.073 0.004 0.026 0.013
H18 -0.525 0.537 2.543 -0.002 -0.003 -0.001
H19 2.373 -0.427 0.872 -0.009 0.005 0.007
H20 1.707 0.886 1.854 -0.002 0.027 -0.037
H21 0.354 -0.414 -2.021 2.658 2.027 0.103
H22 2.120 -0.428 -2.137 1.634 -0.819 -0.263
H23 1.191 0.823 -2.967 0.268 1.006 -1.446
H24 -1.109 1.655 -0.373 -0.014 0.021 0.004
H25 -0.341 3.000 -1.220 -0.001 0.006 -0.009
H26 -0.235 2.897 0.536 0.042 -0.031 -0.016
H27 2.786 3.058 -1.492 -0.031 -0.013 -0.016
H28 2.888 3.046 0.267 0.100 0.078 -0.001
H29 3.745 1.826 -0.677 -0.041 -0.022 0.000

CC(=O)NC[C@@H](C(=O)O)c1ccc(C#N)cc1

Energy above the relaxed shape: 2.357 eV

atom x y z Fx Fy Fz
C1 4.725 -0.128 0.085 -0.420 0.414 0.610
C2 3.291 -0.108 0.550 -2.562 3.058 4.361
O3 2.798 0.814 1.743 2.442 -5.022 -6.477
N4 2.442 -0.945 -0.103 0.598 1.613 1.482
C5 1.036 -0.960 0.225 -0.372 -0.041 0.139
C6 0.292 0.244 -0.358 0.093 0.039 -0.057
C7 0.391 0.233 -1.866 -0.078 0.112 -0.011
O8 0.684 -0.725 -2.537 0.071 -0.049 -0.001
O9 0.093 1.430 -2.396 0.014 -0.073 0.061
C10 -1.156 0.242 0.072 -0.024 -0.067 -0.017
C11 -2.058 -0.667 -0.485 0.002 0.005 0.017
C12 -3.379 -0.696 -0.063 0.002 -0.008 -0.015
C13 -3.807 0.187 0.929 -0.002 0.034 0.017
C14 -5.174 0.168 1.363 0.006 -0.014 -0.003
N15 -6.279 0.151 1.710 0.000 0.000 0.002
C16 -2.910 1.095 1.495 -0.021 -0.017 -0.015
C17 -1.592 1.117 1.064 0.049 0.049 0.033
H18 5.348 -0.471 0.907 0.009 0.029 0.009
H19 4.884 -0.771 -0.778 -0.157 -0.040 -0.004
H20 5.025 0.888 -0.158 0.038 0.034 0.018
H21 2.741 -1.401 -0.945 0.152 -0.037 -0.093
H22 0.600 -1.882 -0.152 0.027 -0.024 -0.047
H23 0.934 -0.933 1.308 0.093 0.044 -0.019
H24 0.768 1.155 0.005 0.042 -0.018 0.053
H25 0.146 1.331 -3.355 -0.002 0.003 -0.033
H26 -1.729 -1.351 -1.256 -0.005 -0.003 -0.007
H27 -4.080 -1.394 -0.496 0.000 -0.006 -0.006
H28 -3.250 1.775 2.262 0.006 0.000 0.002
H29 -0.894 1.818 1.501 0.002 -0.016 -0.002